Bond lengths and angles of C#C[C@H]1CC[C@H](C(=O)Cc2cc(O)c(F)nn2)CC[C@@]1(F)C(N)=O (calculated, gas phase, atoms numbered as in the SMILES, hydrogens last)

| bond | length (Å) |
| --- | --- |
| C1#C2 | 1.205 |
| C2-C3 | 1.464 |
| C3-C4 | 1.540 |
| C4-C5 | 1.526 |
| C5-C6 | 1.536 |
| C6-C7 | 1.518 |
| C7=O8 | 1.210 |
| C7-C9 | 1.526 |
| C9-C10 | 1.498 |
| C10:C11 | 1.402 |
| C11:C12 | 1.370 |
| C12-O13 | 1.344 |
| C12:C14 | 1.401 |
| C14-F15 | 1.339 |
| C14:N16 | 1.295 |
| N16:N17 | 1.341 |
| C6-C18 | 1.526 |
| C18-C19 | 1.527 |
| C19-C20 | 1.520 |
| C20-F21 | 1.404 |
| C20-C22 | 1.530 |
| C22-N23 | 1.347 |
| C22=O24 | 1.217 |
| C20-C3 | 1.538 |
| N17:C10 | 1.329 |

| angle | value (degrees) |
| --- | --- |
| C1-C2-C3 | 179.1 |
| C2-C3-C4 | 111.7 |
| C2-C3-C20 | 110.6 |
| C4-C3-C20 | 114.0 |
| C3-C4-C5 | 112.8 |
| C4-C5-C6 | 115.7 |
| C5-C6-C7 | 108.4 |
| C5-C6-C18 | 115.1 |
| C7-C6-C18 | 110.8 |
| C6-C7-O8 | 122.3 |
| C6-C7-C9 | 116.5 |
| O8-C7-C9 | 121.2 |
| C7-C9-C10 | 113.1 |
| C9-C10-C11 | 121.3 |